# Bond strengths of O=Cc1cccc(Cc2ccccc2)n1 (calculated, gas phase, 298.15 K, ±0.6 kcal/mol)

{"bond": "C-H", "radicals_formed": "O=Cc1cccc([CH]c2ccccc2)n1 + [H]", "bond_dissociation_enthalpy_kcal_per_mol": 82.1}
{"bond": "C-C", "radicals_formed": "O=Cc1ccc[c]n1 + [CH2]c1ccccc1", "bond_dissociation_enthalpy_kcal_per_mol": 88.2}
{"bond": "C-C", "radicals_formed": "[CH2]c1cccc(C=O)n1 + [c]1ccccc1", "bond_dissociation_enthalpy_kcal_per_mol": 92.1}
{"bond": "C-H", "radicals_formed": "O=[C]c1cccc(Cc2ccccc2)n1 + [H]", "bond_dissociation_enthalpy_kcal_per_mol": 93.2}
{"bond": "C-C", "radicals_formed": "[CH]=O + [c]1cccc(Cc2ccccc2)n1", "bond_dissociation_enthalpy_kcal_per_mol": 94.1}
{"bond": "C-H", "radicals_formed": "O=Cc1c[c]cc(Cc2ccccc2)n1 + [H]", "bond_dissociation_enthalpy_kcal_per_mol": 112.2}
{"bond": "C-H", "radicals_formed": "O=Cc1cccc(Cc2[c]cccc2)n1 + [H]", "bond_dissociation_enthalpy_kcal_per_mol": 112.5}
{"bond": "C-H", "radicals_formed": "O=Cc1cccc(Cc2c[c]ccc2)n1 + [H]", "bond_dissociation_enthalpy_kcal_per_mol": 112.6}
{"bond": "C-H", "radicals_formed": "O=Cc1cccc(Cc2cc[c]cc2)n1 + [H]", "bond_dissociation_enthalpy_kcal_per_mol": 112.9}
{"bond": "C-H", "radicals_formed": "O=Cc1cc[c]c(Cc2ccccc2)n1 + [H]", "bond_dissociation_enthalpy_kcal_per_mol": 113.3}
{"bond": "C-H", "radicals_formed": "O=Cc1[c]ccc(Cc2ccccc2)n1 + [H]", "bond_dissociation_enthalpy_kcal_per_mol": 115.4}